# Calculated tautomeric equilibria (gas phase, 298.15 K, ±0.02 eV)

tautomer A	tautomer B	ΔH (A to B) (eV)	ΔG (A to B) (eV)	B at equilibrium (%)
CSC1CCCC1OC(C)=O	C=C(O)OC1CCCC1SC	1.144	1.190	<1
CCOc1nccc(C=NO)c1S	CCOc1nccc(CN=O)c1S	0.751	0.751	<1
CCOc1nccc(C=NO)c1S	CCOC1=C(S)C(=C=NO)C=CN1	1.986	1.943	<1
CCOc1nccc(C=NO)c1S	CCOC1N=CC=C(CN=O)C1=S	2.394	2.372	<1
CCOc1nccc(C=NO)c1S	CCOC1NC=CC(=CN=O)C1=S	2.096	2.113	<1
CSC1CCN(Br)C(=O)C1	CSC1C=C(O)N(Br)CC1	0.795	0.793	<1